# Computed enthalpies of homolysis of CCc1ccnnc1 (gas phase, 298.15 K, ±0.02 eV)

bond: radicals formed, enthalpy of homolysis (eV)
- C-C: [CH3] (methyl radical) + [CH2]c1ccnnc1, 3.400
- C-H: C[CH]c1ccnnc1 + [H] (hydrogen atom), 3.812
- C-C: [CH2]C (ethyl radical) + [c]1ccnnc1, 4.419
- C-H: [CH2]Cc1ccnnc1 + [H] (hydrogen atom), 4.421
- C-H: CCc1[c]nncc1 + [H] (hydrogen atom), 4.683
- C-H: CCc1c[c]nnc1 + [H] (hydrogen atom), 4.709
- C-H: CCc1[c]cnnc1 + [H] (hydrogen atom), 4.822